Calculated electron affinities of radicals (gas phase, 298.15 K, from a machine-learned potential, ±1.8 kJ/mol)

radical	anion	electron affinity (kJ/mol)
[NH]C1CCCC1	[NH-]C1CCCC1	81
C#CCC1C[N]1	C#CCC1C[N-]1	108
CCCC([NH])CC#N	CCCC([NH-])CC#N	147
CCCC(N)[CH]C#N	CCCC(N)[CH-]C#N	157
[C]#CCC1CN1	[C-]#CCC1CN1	311
[NH]C(=O)CC(=O)Br	[NH-]C(=O)CC(=O)Br	337
NC(=O)[CH]C(=O)Br	NC(=O)[CH-]C(=O)Br	341